Bond strengths, calculated (gas phase, 298.15 K, ±0.019 eV):

**CN(C)CN(C)N=O**

bond,radicals formed,bond dissociation enthalpy (eV)
N-N,C[N]CN(C)C + [N]=O,2.020
C-N,[CH2]N(C)C + C[N]N=O,2.773
C-N,CN(C)C[N]N=O + [CH3] (methyl radical),3.000
C-N,C[N]C + [CH2]N(C)N=O,3.111
C-N,[CH3] (methyl radical) + C[N]CN(C)N=O,3.485
C-H,CN(C)[CH]N(C)N=O + [H] (hydrogen atom),3.893
C-H,[CH2]N(CN(C)C)N=O + [H] (hydrogen atom),3.919
C-H,[CH2]N(C)CN(C)N=O + [H] (hydrogen atom),4.016

**NC(=O)C1CN1**

bond,radicals formed,bond dissociation enthalpy (eV)
C-C,N[C]=O + [CH]1CN1,4.167
N-H,NC(=O)C1C[N]1 + [H] (hydrogen atom),4.190
C-N,[NH2] (amino radical) + O=[C]C1CN1,4.363
C-H,NC(=O)[C]1CN1 + [H] (hydrogen atom),4.508
C-H,NC(=O)C1[CH]N1 + [H] (hydrogen atom),4.587
N-H,[NH]C(=O)C1CN1 + [H] (hydrogen atom),4.911

**CC(CO)CCCl**

bond,radicals formed,bond dissociation enthalpy (eV)
C-Cl,[CH2]CC(C)CO + [Cl] (chlorine atom),3.700
C-C,C[CH]CCCl + [CH2]O,3.701
C-C,C[CH]CO + [CH2]CCl,3.817
C-C,[CH2]C(C)CO + [CH2]Cl,3.836
C-C,[CH3] (methyl radical) + OC[CH]CCCl,3.854
C-O,[CH2]C(C)CCCl + [OH] (hydroxyl radical),4.091
C-H,CC([CH]O)CCCl + [H] (hydrogen atom),4.135
C-H,C[C](CO)CCCl + [H] (hydrogen atom),4.164
C-H,CC(CO)C[CH]Cl + [H] (hydrogen atom),4.199
C-H,CC([CH]CCl)CO + [H] (hydrogen atom),4.263
C-H,[CH2]C(CO)CCCl + [H] (hydrogen atom),4.377
O-H,CC(C[O])CCCl + [H] (hydrogen atom),4.533